Calculated bond dissociation enthalpy by substituent (gas phase, 298.15 K, ±0.6 kcal/mol)

{"substituent": "methoxy", "molecule": "COCC(=O)c1cccc(Cc2ccccc2)c1", "product": "COC[C]=O + [c]1cccc(Cc2ccccc2)c1", "bond_dissociation_enthalpy_kcal_per_mol": 97.3}
{"substituent": "amino", "molecule": "NCC(=O)c1cccc(Cc2ccccc2)c1", "product": "NC[C]=O + [c]1cccc(Cc2ccccc2)c1", "bond_dissociation_enthalpy_kcal_per_mol": 97.8}
{"substituent": "bromo", "molecule": "O=C(CBr)c1cccc(Cc2ccccc2)c1", "product": "O=[C]CBr + [c]1cccc(Cc2ccccc2)c1", "bond_dissociation_enthalpy_kcal_per_mol": 97.9}
{"substituent": "chloro", "molecule": "O=C(CCl)c1cccc(Cc2ccccc2)c1", "product": "O=[C]CCl + [c]1cccc(Cc2ccccc2)c1", "bond_dissociation_enthalpy_kcal_per_mol": 98.0}
{"substituent": "methyl", "molecule": "CCC(=O)c1cccc(Cc2ccccc2)c1", "product": "CC[C]=O + [c]1cccc(Cc2ccccc2)c1", "bond_dissociation_enthalpy_kcal_per_mol": 98.0}
{"substituent": "mercapto", "molecule": "O=C(CS)c1cccc(Cc2ccccc2)c1", "product": "O=[C]CS + [c]1cccc(Cc2ccccc2)c1", "bond_dissociation_enthalpy_kcal_per_mol": 98.5}
{"substituent": "aminomethyl", "molecule": "NCCC(=O)c1cccc(Cc2ccccc2)c1", "product": "NCC[C]=O + [c]1cccc(Cc2ccccc2)c1", "bond_dissociation_enthalpy_kcal_per_mol": 98.8}
{"substituent": "methylthio", "molecule": "CSCC(=O)c1cccc(Cc2ccccc2)c1", "product": "CSC[C]=O + [c]1cccc(Cc2ccccc2)c1", "bond_dissociation_enthalpy_kcal_per_mol": 98.9}
{"substituent": "formyl", "molecule": "O=CCC(=O)c1cccc(Cc2ccccc2)c1", "product": "O=[C]CC=O + [c]1cccc(Cc2ccccc2)c1", "bond_dissociation_enthalpy_kcal_per_mol": 99.5}
{"substituent": "ethynyl", "molecule": "C#CCC(=O)c1cccc(Cc2ccccc2)c1", "product": "C#CC[C]=O + [c]1cccc(Cc2ccccc2)c1", "bond_dissociation_enthalpy_kcal_per_mol": 99.7}
{"substituent": "cyano", "molecule": "N#CCC(=O)c1cccc(Cc2ccccc2)c1", "product": "N#CC[C]=O + [c]1cccc(Cc2ccccc2)c1", "bond_dissociation_enthalpy_kcal_per_mol": 101.1}
{"substituent": "hydroxy", "molecule": "O=C(CO)c1cccc(Cc2ccccc2)c1", "product": "O=[C]CO + [c]1cccc(Cc2ccccc2)c1", "bond_dissociation_enthalpy_kcal_per_mol": 101.2}

{"substituent": "tert-butyl", "molecule": "C=Cc1cc2ccc(C(C)(C)C)cc2o1", "product": "C=Cc1cc2ccc(C(C)(C)C)[c]c2o1 + [H]", "bond_dissociation_enthalpy_kcal_per_mol": 113.7}
{"substituent": "acetyl", "molecule": "C=Cc1cc2ccc(C(C)=O)cc2o1", "product": "C=Cc1cc2ccc(C(C)=O)[c]c2o1 + [H]", "bond_dissociation_enthalpy_kcal_per_mol": 114.2}
{"substituent": "isopropyl", "molecule": "C=Cc1cc2ccc(C(C)C)cc2o1", "product": "C=Cc1cc2ccc(C(C)C)[c]c2o1 + [H]", "bond_dissociation_enthalpy_kcal_per_mol": 114.4}
{"substituent": "cyclopropyl", "molecule": "C=Cc1cc2ccc(C3CC3)cc2o1", "product": "C=Cc1cc2ccc(C3CC3)[c]c2o1 + [H]", "bond_dissociation_enthalpy_kcal_per_mol": 114.6}
{"substituent": "methyl", "molecule": "C=Cc1cc2ccc(C)cc2o1", "product": "C=Cc1cc2ccc(C)[c]c2o1 + [H]", "bond_dissociation_enthalpy_kcal_per_mol": 114.9}
{"substituent": "benzyl", "molecule": "C=Cc1cc2ccc(Cc3ccccc3)cc2o1", "product": "C=Cc1cc2ccc(Cc3ccccc3)[c]c2o1 + [H]", "bond_dissociation_enthalpy_kcal_per_mol": 114.9}
{"substituent": "hydroxymethyl", "molecule": "C=Cc1cc2ccc(CO)cc2o1", "product": "C=Cc1cc2ccc(CO)[c]c2o1 + [H]", "bond_dissociation_enthalpy_kcal_per_mol": 115.1}
{"substituent": "formyl", "molecule": "C=Cc1cc2ccc(C=O)cc2o1", "product": "C=Cc1cc2ccc(C=O)[c]c2o1 + [H]", "bond_dissociation_enthalpy_kcal_per_mol": 115.9}
{"substituent": "methoxycarbonyl", "molecule": "C=Cc1cc2ccc(C(=O)OC)cc2o1", "product": "C=Cc1cc2ccc(C(=O)OC)[c]c2o1 + [H]", "bond_dissociation_enthalpy_kcal_per_mol": 116.0}
{"substituent": "ethynyl", "molecule": "C#Cc1ccc2cc(C=C)oc2c1", "product": "C#Cc1[c]c2oc(C=C)cc2cc1 + [H]", "bond_dissociation_enthalpy_kcal_per_mol": 116.3}
{"substituent": "cyano", "molecule": "C=Cc1cc2ccc(C#N)cc2o1", "product": "C=Cc1cc2ccc(C#N)[c]c2o1 + [H]", "bond_dissociation_enthalpy_kcal_per_mol": 116.9}
{"substituent": "methylsulfonyl", "molecule": "C=Cc1cc2ccc(S(C)(=O)=O)cc2o1", "product": "C=Cc1cc2ccc(S(C)(=O)=O)[c]c2o1 + [H]", "bond_dissociation_enthalpy_kcal_per_mol": 116.9}

{"substituent": "H", "molecule": "Fc1ccn[nH]1", "product": "Fc1[c]cn[nH]1 + [H]", "bond_dissociation_enthalpy_kcal_per_mol": 122.0}
{"substituent": "amino", "molecule": "Nc1cc(F)[nH]n1", "product": "Nc1[c]c(F)[nH]n1 + [H]", "bond_dissociation_enthalpy_kcal_per_mol": 122.0}
{"substituent": "acetoxy", "molecule": "CC(=O)Oc1cc(F)[nH]n1", "product": "CC(=O)Oc1[c]c(F)[nH]n1 + [H]", "bond_dissociation_enthalpy_kcal_per_mol": 122.3}
{"substituent": "methylthio", "molecule": "CSc1cc(F)[nH]n1", "product": "CSc1[c]c(F)[nH]n1 + [H]", "bond_dissociation_enthalpy_kcal_per_mol": 122.6}
{"substituent": "mercapto", "molecule": "Fc1cc(S)n[nH]1", "product": "Fc1[c]c(S)n[nH]1 + [H]", "bond_dissociation_enthalpy_kcal_per_mol": 122.6}
{"substituent": "ethynyl", "molecule": "C#Cc1cc(F)[nH]n1", "product": "C#Cc1[c]c(F)[nH]n1 + [H]", "bond_dissociation_enthalpy_kcal_per_mol": 122.8}
{"substituent": "methoxy", "molecule": "COc1cc(F)[nH]n1", "product": "COc1[c]c(F)[nH]n1 + [H]", "bond_dissociation_enthalpy_kcal_per_mol": 123.2}
{"substituent": "chloro", "molecule": "Fc1cc(Cl)n[nH]1", "product": "Fc1[c]c(Cl)n[nH]1 + [H]", "bond_dissociation_enthalpy_kcal_per_mol": 123.4}